Enthalpies of isomers (computed, isolated molecules, 298.15 K, machine-learned potential, ±1 kJ/mol)

C8H9NO3

isomer: relative enthalpy (kJ/mol)
CC#CCC(=O)/N=C\C(=O)OC: 0
CC#CCC(=O)/N=C/C(=O)OC: 4

C9H17P

CP(C)[C@H]1CC[C@H]2CC[C@H]21: 0
CP(C)[C@H]1CC[C@@H]2CC[C@@H]21: 2
CP(C)[C@H]1CC[C@H]2CC[C@@H]21: 82
CP(C)[C@H]1CC[C@@H]2CC[C@H]21: 84

C8H8N4O3

NC(=O)c1ncnc2c1[C@H](/C=N/O)CO2: 0
NC(=O)c1ncnc2c1[C@H](/C=N\O)CO2: 1

C15H20O3

COc1ccc([C@H](O)/C=C/C(=O)C(C)(C)C)cc1: 0
COc1ccc([C@H](O)/C=C\C(=O)C(C)(C)C)cc1: 3

C6H7F3O2

CCC(=O)/C=C(\O)C(F)(F)F: 0
CCC(=O)/C=C(/O)C(F)(F)F: 56

C6H9NSi

N#C[C@H]1CCC=C1[SiH3]: 0
N#CC/C=C/C=C/[SiH3]: 54
C=C([SiH3])/C=C/CC#N: 59
N#C/C(=C\[SiH3])C1CC1: 97
N#C/C=C(/[SiH3])C1CC1: 98

C12H22O2

COC(=O)[C@H]1CCC[C@@H](C(C)(C)C)C1: 0
COC(=O)[C@H]1CCC[C@H](C(C)(C)C)C1: 2

C9H15N3O4S

CO[C@H]1c2occ(N)c2NC[C@@H]1S(=O)(=O)CN: 0
CO[C@H]1c2occ(N)c2NC[C@H]1S(=O)(=O)CN: 4